# Conformers (computed, gas phase, atoms numbered as in the SMILES, hydrogens last, machine-learned potential, ±0.1 kcal/mol)

## N=C(CC(=O)O)C(F)F

conformer  shape                                                                                                  ΔE (kcal/mol)
1          N1-C2-C3-C4 0°; C2-C3-C4-O5 0°; C3-C4-O6-H13 -180°; N1-C2-C7-F8 -121°; hydrogen bond N1-H···O5 2.04 Å  0.00
2          N1-C2-C3-C4 120°; C2-C3-C4-O5 4°; C3-C4-O6-H13 180°; N1-C2-C7-F8 12°                                   0.12
3          N1-C2-C3-C4 18°; C2-C3-C4-O5 164°; C3-C4-O6-H13 6°; N1-C2-C7-F8 7°; hydrogen bond O6-H···N1 1.77 Å     1.36
4          N1-C2-C3-C4 89°; C2-C3-C4-O5 -25°; C3-C4-O6-H13 178°; N1-C2-C7-F8 115°                                 2.02
5          N1-C2-C3-C4 112°; C2-C3-C4-O5 177°; C3-C4-O6-H13 -179°; N1-C2-C7-F8 126°                               2.23

## N#CCCC[C@@H](Br)c1ccc(N)cc1

conformer  shape                                                                                          ΔE (kcal/mol)
1          C2-C3-C4-C5 53°; C3-C4-C5-C6 50°; C4-C5-C6-Br7 56°; C5-C6-C8-C9 120°; C10-C11-N12-H24 156°     0.00
2          C2-C3-C4-C5 56°; C3-C4-C5-C6 77°; C4-C5-C6-Br7 172°; C5-C6-C8-C9 125°; C10-C11-N12-H24 27°     0.31
3          C2-C3-C4-C5 -62°; C3-C4-C5-C6 178°; C4-C5-C6-Br7 175°; C5-C6-C8-C9 131°; C10-C11-N12-H24 26°   0.40
4          C2-C3-C4-C5 -62°; C3-C4-C5-C6 179°; C4-C5-C6-Br7 63°; C5-C6-C8-C9 -54°; C10-C11-N12-H24 27°    0.57
5          C2-C3-C4-C5 63°; C3-C4-C5-C6 -178°; C4-C5-C6-Br7 177°; C5-C6-C8-C9 125°; C10-C11-N12-H24 156°  0.61

## C#Cc1cocc1/N=N/[C@@H]1C[C@H](NCF)S[C@H]1N

conformer  shape                                                                                                  ΔE (kcal/mol)
1          C6-C7-N8-N9 7°; N8-N9-C10-C11 -121°; C11-C12-N13-C14 -51°; C12-N13-C14-F15 73°; S16-C17-N18-H30 -69°   0.00
2          C6-C7-N8-N9 -172°; N8-N9-C10-C11 -127°; C11-C12-N13-C14 70°; C12-N13-C14-F15 60°; S16-C17-N18-H30 68°  0.62
3          C6-C7-N8-N9 177°; N8-N9-C10-C11 -10°; C11-C12-N13-C14 79°; C12-N13-C14-F15 -65°; S16-C17-N18-H30 179°  0.86
4          C6-C7-N8-N9 3°; N8-N9-C10-C11 -122°; C11-C12-N13-C14 170°; C12-N13-C14-F15 -88°; S16-C17-N18-H30 -68°  0.91
5          C6-C7-N8-N9 -7°; N8-N9-C10-C11 -137°; C11-C12-N13-C14 71°; C12-N13-C14-F15 61°; S16-C17-N18-H30 68°    1.62